Reaction enthalpies from bond strengths (calculated, isolated molecules, 298.15 K, bond dissociation enthalpies in kJ/mol, ±2 kJ/mol)

C#CCCC(C#N)SC + hydrogen peroxide (OO) -> N#CO + C#CCCC(O)SC; broken C-C in C#CCCC(C#N)SC 468, O-O in hydrogen peroxide (OO) 210; formed C-O in N#CO 492, C-O in C#CCCC(O)SC 377; ΔH 678 - 869 = -191 kJ/mol